Bond dissociation enthalpy by substituent (calculated, gas phase, 298.15 K, ±3 kJ/mol)

substituent                molecule                     product                               bond dissociation enthalpy (kJ/mol)
4-nitrophenyl              COCOCc1ccc([N+](=O)[O-])cc1  COC[O] + [CH2]c1ccc([N+](=O)[O-])cc1  299.9
4-(trifluoromethyl)phenyl  COCOCc1ccc(C(F)(F)F)cc1      COC[O] + [CH2]c1ccc(C(F)(F)F)cc1      302.7
4-pyridyl                  COCOCc1ccncc1                COC[O] + [CH2]c1ccncc1                305.6
cyano                      COCOCC#N                     COC[O] + [CH2]C#N                     312.1
H                          COCOC                        [CH3] + COC[O]                        347.7
methoxymethyl              COCCOCOC                     [CH2]COC + COC[O]                     356.5
carboxymethyl              COCOCCC(=O)O                 COC[O] + [CH2]CC(=O)O                 359.3
hydroxymethyl              COCOCCO                      COC[O] + [CH2]CO                      366.0

substituent  molecule                      product                               bond dissociation enthalpy (kJ/mol)
methoxy      C=Cc1ccc2nc(OC)[nH]c2c1       C=Cc1[c]c2[nH]c(OC)nc2cc1 + [H]       473.8
H            C=Cc1ccc2nc[nH]c2c1           C=Cc1[c]c2[nH]cnc2cc1 + [H]           473.9
methylthio   C=Cc1ccc2nc(SC)[nH]c2c1       C=Cc1[c]c2[nH]c(SC)nc2cc1 + [H]       473.9
hydroxy      C=Cc1ccc2nc(O)[nH]c2c1        C=Cc1[c]c2[nH]c(O)nc2cc1 + [H]        474.1
acetamido    C=Cc1ccc2nc(NC(C)=O)[nH]c2c1  C=Cc1[c]c2[nH]c(NC(C)=O)nc2cc1 + [H]  474.9
chloro       C=Cc1ccc2nc(Cl)[nH]c2c1       C=Cc1[c]c2[nH]c(Cl)nc2cc1 + [H]       475.2
bromo        C=Cc1ccc2nc(Br)[nH]c2c1       C=Cc1[c]c2[nH]c(Br)nc2cc1 + [H]       475.3
carbamoyl    C=Cc1ccc2nc(C(N)=O)[nH]c2c1   C=Cc1[c]c2[nH]c(C(N)=O)nc2cc1 + [H]   476.2

substituent  molecule                            product                                   bond dissociation enthalpy (kJ/mol)
bromo        CC(C)CC(=O)Nc1cccc(Br)c1            CC(C)CC([NH])=O + Brc1c[c]ccc1            461.4
ethyl        CCc1cccc(NC(=O)CC(C)C)c1            CCc1c[c]ccc1 + CC(C)CC([NH])=O            461.5
ethynyl      C#Cc1cccc(NC(=O)CC(C)C)c1           C#Cc1c[c]ccc1 + CC(C)CC([NH])=O           462.0
isopropyl    CC(C)CC(=O)Nc1cccc(C(C)C)c1         CC(C)CC([NH])=O + CC(C)c1c[c]ccc1         462.0
fluoro       CC(C)CC(=O)Nc1cccc(F)c1             CC(C)CC([NH])=O + Fc1c[c]ccc1             462.4
methoxy      COc1cccc(NC(=O)CC(C)C)c1            COc1c[c]ccc1 + CC(C)CC([NH])=O            464.1
acetyl       CC(=O)c1cccc(NC(=O)CC(C)C)c1        CC(=O)c1c[c]ccc1 + CC(C)CC([NH])=O        464.3
nitro        CC(C)CC(=O)Nc1cccc([N+](=O)[O-])c1  CC(C)CC([NH])=O + O=[N+]([O-])c1c[c]ccc1  465.0